# Vibrations of CCOC(=O)/C=C\CCO, C7H12O3, computed (isolated molecules, harmonic)

Harmonic vibrations (cm^-1): 40, 69, 99, 132, 141, 172, 229, 252, 306, 355, 389, 447, 495, 515, 542, 708, 742, 810, 834, 864, 886, 908, 964, 1009, 1018, 1068, 1106, 1118, 1129, 1195, 1205, 1252, 1274, 1279, 1340, 1360, 1385, 1402, 1425, 1448, 1462, 1494, 1496, 1503, 1515, 1528, 1695, 1745, 3009, 3052, 3052, 3069, 3088, 3115, 3129, 3135, 3155, 3156, 3206, 3740
Zero-point energy: 492.0 kJ/mol
Entropy at 298.15 K (vibrations below 60 cm^-1 counted as 60): 431.6 J/(mol K)
Rotational constants (GHz): 2.799, 0.671, 0.621